Isomers (calculated, isolated molecules, 298.15 K)

**C14H19N3O (±3 kJ/mol)**

isomer	enthalpy above the lowest of these (kJ/mol)
O=C(N[C@]12CCCC[C@H]1CCC2)c1ccncn1	0
O=C(Nc1cccc2c1NCN2)C1CCCCC1	20
C=C[C@H]1CCC[C@@H](CCO)[C@@H]1C#Cc1c[nH]nn1	368

**C6H11ClN2OS (±2 kJ/mol)**

isomer	enthalpy above the lowest of these (kJ/mol)
CC(=O)N[C@H]1S[C@@H](CN)[C@@H]1Cl	0
O/N=C/[C@H]1[C@@H](Cl)CCN[C@@H]1S	159

**C8H11NO2 (±0.9 kJ/mol)**

isomer	enthalpy above the lowest of these (kJ/mol)
C=C(CCO)CO/C=C\C#N	0
C=C(CCO)CO/C=C/C#N	4

**C11H8N6O2 (±1.2 kJ/mol)**

isomer	enthalpy above the lowest of these (kJ/mol)
N#CO/N=C/c1ccnn1C(=O)Nc1ccncc1	0
N#CO/N=C\c1ccnn1C(=O)Nc1ccncc1	4

**C7H10O2 (±0.8 kJ/mol)**

isomer	enthalpy above the lowest of these (kJ/mol)
C=C(/C=C/OC)[C@H]1CO1	0
C=C(/C=C\OC)[C@H]1CO1	8

**C7H12ClF3N2O2S2 (±1.1 kJ/mol)**

isomer	enthalpy above the lowest of these (kJ/mol)
NC[C@H]1C[C@@H](C(F)(F)F)CS[C@]1(Cl)S(N)(=O)=O	0
NC[C@H]1C[C@H](C(F)(F)F)CS[C@@]1(Cl)S(N)(=O)=O	7
NC[C@H]1C[C@@H](C(F)(F)F)CS[C@@]1(Cl)S(N)(=O)=O	7
NC[C@H]1C[C@H](C(F)(F)F)CS[C@]1(Cl)S(N)(=O)=O	8

**C9H7N3OS3 (±1.1 kJ/mol)**

isomer	enthalpy above the lowest of these (kJ/mol)
O/N=C/c1ccc(Sc2ncns2)cc1S	0
O/N=C\c1ccc(Sc2ncns2)cc1S	12

**C13H10N2OS (±3 kJ/mol)**

isomer	enthalpy above the lowest of these (kJ/mol)
C[S@](=O)c1cccnc1-c1ccc(C#N)cc1	0
C[S@](=O)c1ncccc1-c1ccc(C#N)cc1	12
Nc1ccc(-c2cc(-c3cccs3)no2)cc1	13
N#Cc1ccc(C/C(=N\O)c2cccs2)cc1	69
N#Cc1ccc(/C(Cc2cccs2)=N/O)cc1	77